**Reaction enthalpies from bond strengths (computed, gas phase, 298.15 K, bond dissociation enthalpies in kJ/mol, ±2 kJ/mol)**

O=C1CC(CCO)C(=O)O1 + chlorine (ClCl) → O=C1OC(=O)C(CCO)C1Cl + hydrogen chloride (Cl); broken C-H in O=C1CC(CCO)C(=O)O1 397, Cl-Cl in chlorine (ClCl) 242; formed C-Cl in O=C1OC(=O)C(CCO)C1Cl 311, H-Cl in hydrogen chloride (Cl) 431; ΔH 639 - 742 = -103 kJ/mol

O=C1CC(CO)C(=O)O1 + chlorine (ClCl) → O=C1CC(Cl)C(=O)O1 + OCCl; broken C-C in O=C1CC(CO)C(=O)O1 343, Cl-Cl in chlorine (ClCl) 242; formed C-Cl in O=C1CC(Cl)C(=O)O1 304, C-Cl in OCCl 348; ΔH 585 - 652 = -67 kJ/mol

O=C1CC(OC(F)(F)F)C(=O)O1 + methane (C) → COC(F)(F)F + O=C1CCC(=O)O1; broken O-C in O=C1CC(OC(F)(F)F)C(=O)O1 360, C-H in methane (C) 438; formed O-C in COC(F)(F)F 407, C-H in O=C1CCC(=O)O1 396; ΔH 798 - 803 = -5 kJ/mol